## Bond lengths and angles, computed (isolated molecules, atoms numbered as in the SMILES, hydrogens last)

### Clc1nc(CCC[C@@H]2C[C@@H]3CC[C@@H]3C2)cc2[nH]cnc12

bond: length (Å)
Cl1-C2: 1.724
C2:N3: 1.310
N3:C4: 1.357
C4-C5: 1.503
C5-C6: 1.531
C6-C7: 1.522
C7-C8: 1.529
C8-C9: 1.542
C9-C10: 1.529
C10-C11: 1.550
C11-C12: 1.549
C12-C13: 1.551
C13-C14: 1.530
C4:C15: 1.385
C15:C16: 1.393
C16:N17: 1.371
N17:C18: 1.375
C18:N19: 1.302
N19:C20: 1.383
C20:C2: 1.397
C14-C8: 1.541
C20:C16: 1.399
C13-C10: 1.560

angle: value (degrees)
Cl1-C2-N3: 118.0
Cl1-C2-C20: 119.4
N3-C2-C20: 122.6
C2-N3-C4: 119.7
N3-C4-C5: 115.2
N3-C4-C15: 123.2
C5-C4-C15: 121.5
C4-C5-C6: 111.1
C5-C6-C7: 112.1
C6-C7-C8: 114.2
C7-C8-C9: 114.2
C7-C8-C14: 112.5
C9-C8-C14: 103.1
C8-C9-C10: 106.7

### Clc1nc(COC2C[C@H]3CCC[C@@H]3C2)nc2ccccc12

bond: length (Å)
Cl1-C2: 1.730
C2:N3: 1.294
N3:C4: 1.369
C4-C5: 1.507
C5-O6: 1.410
O6-C7: 1.425
C7-C8: 1.560
C8-C9: 1.519
C9-C10: 1.519
C10-C11: 1.558
C11-C12: 1.559
C12-C13: 1.519
C13-C14: 1.517
C4:N15: 1.308
N15:C16: 1.365
C16:C17: 1.412
C17:C18: 1.372
C18:C19: 1.412
C19:C20: 1.373
C20:C21: 1.411
C21:C2: 1.422
C14-C7: 1.550
C21:C16: 1.412
C13-C9: 1.519

angle: value (degrees)
Cl1-C2-N3: 117.0
Cl1-C2-C21: 119.0
N3-C2-C21: 124.0
C2-N3-C4: 116.5
N3-C4-C5: 115.5
N3-C4-N15: 126.3
C5-C4-N15: 118.2
C4-C5-O6: 113.1
C5-O6-C7: 113.9
O6-C7-C8: 112.6
O6-C7-C14: 107.9
C8-C7-C14: 106.2
C7-C8-C9: 103.2
C8-C9-C10: 125.7

### Clc1nc(CO[C@@H]2C[C@@H]3CCC[C@@H]3C2)nc2ccccc12

bond: length (Å)
Cl1-C2: 1.730
C2:N3: 1.294
N3:C4: 1.368
C4-C5: 1.507
C5-O6: 1.408
O6-C7: 1.418
C7-C8: 1.519
C8-C9: 1.532
C9-C10: 1.535
C10-C11: 1.529
C11-C12: 1.529
C12-C13: 1.535
C13-C14: 1.534
C4:N15: 1.307
N15:C16: 1.365
C16:C17: 1.412
C17:C18: 1.372
C18:C19: 1.412
C19:C20: 1.372
C20:C21: 1.411
C21:C2: 1.422
C14-C7: 1.530
C21:C16: 1.413
C13-C9: 1.566

angle: value (degrees)
Cl1-C2-N3: 116.9
Cl1-C2-C21: 119.0
N3-C2-C21: 124.0
C2-N3-C4: 116.5
N3-C4-C5: 115.3
N3-C4-N15: 126.4
C5-C4-N15: 118.3
C4-C5-O6: 113.0
C5-O6-C7: 114.4
O6-C7-C8: 109.1
O6-C7-C14: 115.3
C8-C7-C14: 102.5
C7-C8-C9: 104.9
C8-C9-C10: 113.9